Length of the N:O bond by substituent (computed, isolated molecules)

substituent,molecule,length of the N:O bond (Å)
formyl,O=Cc1cc(Br)no1,1.386
carboxy,O=C(O)c1cc(Br)no1,1.387
cyano,N#Cc1cc(Br)no1,1.387
acetyl,CC(=O)c1cc(Br)no1,1.388
ethynyl,C#Cc1cc(Br)no1,1.389
propynyl,CC#Cc1cc(Br)no1,1.390
silyl,[SiH3]c1cc(Br)no1,1.392
carbamoyl,NC(=O)c1cc(Br)no1,1.393
H,Brc1ccon1,1.393
ethyl,CCc1cc(Br)no1,1.397
isopropyl,CC(C)c1cc(Br)no1,1.398
hydroxymethyl,OCc1cc(Br)no1,1.399